## Electron affinities of radicals, calculated (isolated molecules, 298.15 K, ±0.016 to 0.03 eV)

{"radical": "COP(=O)(OC)OC1CC([NH])CO1", "anion": "COP(=O)(OC)OC1CC([NH-])CO1", "electron_affinity_ev": 1.390}
{"radical": "CC(=O)COC(=O)[CH]O", "anion": "CC(=O)COC(=O)[CH-]O", "electron_affinity_ev": 1.631}
{"radical": "CN(C)c1ccc2c(c1)[N]C=C2c1ccccc1", "anion": "CN(C)c1ccc2c(-c3ccccc3)c[n-]c2c1", "electron_affinity_ev": 2.336}
{"radical": "[CH2]C(=O)COC(=O)CO", "anion": "[CH2-]C(=O)COC(=O)CO", "electron_affinity_ev": 2.365}
{"radical": "CN(C)C(=O)C(=O)[CH]c1ccccc1", "anion": "CN(C)C(=O)C(=O)[CH-]c1ccccc1", "electron_affinity_ev": 2.399}
{"radical": "CC(=O)[CH]OC(=O)CO", "anion": "CC(=O)[CH-]OC(=O)CO", "electron_affinity_ev": 2.405}
{"radical": "CN(C)c1cccc([Si](C)(C)[CH]C(=O)OC2COCCCN2)c1", "anion": "CN(C)c1cccc([Si](C)(C)[CH-]C(=O)OC2COCCCN2)c1", "electron_affinity_ev": 2.591}
{"radical": "CC(=O)COC(=O)C[O]", "anion": "CC(=O)COC(=O)C[O-]", "electron_affinity_ev": 2.675}
{"radical": "C1=N[N]C2=C1CCC2", "anion": "c1n[n-]c2c1CCC2", "electron_affinity_ev": 2.696}
{"radical": "[O]BCCl", "anion": "[O-]BCCl", "electron_affinity_ev": 3.050}
{"radical": "N#C[CH]C(=O)C[N+](=O)[O-]", "anion": "N#C[CH-]C(=O)C[N+](=O)[O-]", "electron_affinity_ev": 3.562}
{"radical": "[O]C(=O)OCc1ccc(F)cc1", "anion": "O=C([O-])OCc1ccc(F)cc1", "electron_affinity_ev": 3.902}